Bonds broken and formed (calculated, gas phase, 298.15 K, bond dissociation enthalpies in kJ/mol, machine-learned potential, ±2 kJ/mol)

NC(CS)C(=O)O + Br → NBr + O=C(O)CCS; broken N-C in NC(CS)C(=O)O 344.0, Br-H in Br 364.7; formed N-Br in NBr 217.8, C-H in O=C(O)CCS 396.5; ΔH 708.7 - 614.3 = 94.4 kJ/mol

NC(Cl)CC(F)F + OO → OC(Cl)CC(F)F + NO; broken C-N in NC(Cl)CC(F)F 374.6, O-O in OO 209.5; formed C-O in OC(Cl)CC(F)F 402.7, N-O in NO 265.9; ΔH 584.1 - 668.6 = -84.5 kJ/mol